# Interaction energies of C#N and ClCl, N···Cl (calculated, isolated molecules, molecules kept rigid in the shapes that they have in contact, zero with the same shapes far apart, from a machine-learned potential, ±0.004 eV)

{"distance_angstrom": 2.50, "interaction_energy_ev": -0.040}
{"distance_angstrom": 2.70, "interaction_energy_ev": -0.101}
{"distance_angstrom": 2.90, "interaction_energy_ev": -0.115}
{"distance_angstrom": 3.10, "interaction_energy_ev": -0.107}
{"distance_angstrom": 3.30, "interaction_energy_ev": -0.092}
{"distance_angstrom": 3.60, "interaction_energy_ev": -0.068}
{"distance_angstrom": 3.90, "interaction_energy_ev": -0.049}
{"distance_angstrom": 4.40, "interaction_energy_ev": -0.029}
{"distance_angstrom": 4.90, "interaction_energy_ev": -0.018}
{"distance_angstrom": 5.90, "interaction_energy_ev": -0.006}
{"distance_angstrom": 6.90, "interaction_energy_ev": -0.002}
{"distance_angstrom": 8.90, "interaction_energy_ev": -0.001}